Reaction enthalpies from bond strengths, calculated (gas phase, 298.15 K, bond dissociation enthalpies in kJ/mol, ±2 kJ/mol)

O=[N+]([O-])c1ccncc1C(F)(F)F + methane (C) → CC(F)(F)F + O=[N+]([O-])c1ccncc1; broken C-C in O=[N+]([O-])c1ccncc1C(F)(F)F 439, C-H in methane (C) 438; formed C-C in CC(F)(F)F 430, C-H in O=[N+]([O-])c1ccncc1 487; ΔH 877 - 917 = -40 kJ/mol

O=[N+]([O-])c1ccncc1C1CC1 + hydrogen bromide (Br) → O=[N+]([O-])c1ccncc1Br + cyclopropane (C1CC1); broken C-C in O=[N+]([O-])c1ccncc1C1CC1 477, Br-H in hydrogen bromide (Br) 365; formed C-Br in O=[N+]([O-])c1ccncc1Br 328, C-H in cyclopropane (C1CC1) 455; ΔH 842 - 783 = 59 kJ/mol

O=[N+]([O-])c1ccncc1F + ammonia (N) → Nc1cc([N+](=O)[O-])c(F)cn1 + hydrogen ([H][H]); broken C-H in O=[N+]([O-])c1ccncc1F 458, N-H in ammonia (N) 449; formed C-N in Nc1cc([N+](=O)[O-])c(F)cn1 447, H-H in hydrogen ([H][H]) 435; ΔH 907 - 882 = 25 kJ/mol

O=[N+]([O-])c1ccncc1S + ammonia (N) → Nc1nccc([N+](=O)[O-])c1S + hydrogen ([H][H]); broken C-H in O=[N+]([O-])c1ccncc1S 452, N-H in ammonia (N) 449; formed C-N in Nc1nccc([N+](=O)[O-])c1S 449, H-H in hydrogen ([H][H]) 435; ΔH 901 - 884 = 17 kJ/mol